# Calculated isomers (gas phase, 298.15 K)

## C13H11F3O2 (±0.3 kcal/mol)

isomer: enthalpy above the lowest of these (kcal/mol)
C=C/C=C(/OC(F)(F)F)C(=O)c1ccc(C)cc1: 1.4
C=C/C=C(\OC(F)(F)F)C(=O)c1ccc(C)cc1: 0.0

## C13H16N4O (±0.3 kcal/mol)

C#C[C@@H]1CNN(CN[C@@H]2COc3cnccc32)C1: 1.0
C#C[C@@H]1CNN(CN[C@H]2COc3cnccc32)C1: 0.0

## C7H11N (±0.4 kcal/mol)

C=CC=C=CN(C)C: 49.5
NC=C=CC1CCC1: 47.0
C#C/C=C(\C)N(C)C: 45.3
C#CC/C=C(\C)CN: 44.3
C#CC/C(C)=C/CN: 44.2
C=CC=C=CCCN: 41.6
C=C(C)CC=C=CN: 40.0
C=C(C)C=C=CCN: 37.3
C#CC(=N)CC(C)C: 34.2
C=CC(=N)CC(=C)C: 19.5
CC(C)(C)/C=C/C#N: 1.2
C/C(C#N)=C/C(C)C: 0.0

## C10H19BN2O2 (±0.7 kcal/mol)

OB(O)[C@@H]1CCN[C@@H]2[C@H]3NCCC[C@H]3[C@@H]21: 39.6
OB(O)N1CC[C@@H]2CNC[C@H]3CCC[C@]321: 0.0

## C11H12N2 (±0.6 kcal/mol)

C(#C[C@@H]1CCCN1)c1ccncc1: 46.7
N#CC/C=N/CCc1ccccc1: 16.9
CCC(=N)Cc1ccc(C#N)cc1: 7.1
CN(C)c1ccc2cccnc2c1: 4.9
NCc1ccc(-c2ccccc2)[nH]1: 0.0
c1n[nH]c2cc3c(cc12)CCCC3: 0.0

## C6H9FOS (±0.4 kcal/mol)

C[S@@](=O)/C(=C/F)C1CC1: 33.9
C=C(CO/C=C\F)SC: 25.9
C=CO[C@@H](S)/C=C/CF: 20.3
C=CCOC(=S)CCF: 6.9
CS/C=C\[C@@H](C=O)CF: 4.3
CSC/C=C/C(=O)CF: 0.0

## C6H14FNO2 (±0.5 kcal/mol)

CN(C)COCOCCF: 0.9
COC(CF)(OC)N(C)C: 0.0

## C8H15FO (±0.2 kcal/mol)

C[C@@]1(O)CCC[C@H](F)CC1: 0.7
C[C@@]1(O)CCC[C@@H](F)CC1: 0.0